Geometry and vibrations, calculated (gas phase, Å, at the energy minimum)

**OB(O)c1cccc(S[C@@H]2CCC[C@H]3CCC[C@@H]3S2)c1, C15H21BO2S2**

Harmonic vibrations (cm^-1): 12, 25, 30, 40, 71, 88, 107, 135, 138, 154, 179, 211, 238, 263, 291, 294, 305, 322, 337, 375, 407, 431, 437, 454, 490, 510, 524, 528, 535, 594, 614, 660, 682, 686, 716, 757, 769, 791, 810, 815, 827, 885, 903, 912, 920, 928, 952, 954, 981, 1003, 1007, 1015, 1018, 1029, 1034, 1064, 1082, 1098, 1100, 1127, 1129, 1149, 1151, 1155, 1180, 1189, 1198, 1228, 1243, 1248, 1274, 1280, 1290, 1300, 1317, 1323, 1330, 1338, 1342, 1346, 1375, 1383, 1388, 1396, 1399, 1408, 1449, 1481, 1490, 1495, 1498, 1500, 1512, 1520, 1609, 1638, 2993, 3004, 3012, 3023, 3038, 3039, 3047, 3049, 3061, 3068, 3070, 3086, 3092, 3105, 3121, 3171, 3181, 3192, 3203, 3859, 3880
Zero-point energy: 9.330 eV
Entropy at 298.15 K (vibrations below 60 cm^-1 counted as 60): 600.6 J/(mol K)
Rotational constants (GHz): 0.411, 0.178, 0.145

41
C15H21BO2S2
O 2.2472 0.8969 -4.2309
B 1.6470 -0.3068 -4.4675
O 2.2357 -1.1488 -5.3604
C 0.3339 -0.7760 -3.7575
C -0.0866 -2.1079 -3.8545
C -1.2331 -2.5474 -3.2038
C -1.9835 -1.6597 -2.4395
C -1.5873 -0.3270 -2.3330
S -2.5394 0.8069 -1.3613
C -1.6879 0.6537 0.2379
C -2.6400 1.1961 1.3031
C -2.0253 1.4843 2.6736
C -1.0775 0.4185 3.2401
C 0.3783 0.6498 2.8619
C 1.3986 -0.2360 3.5775
C 2.7004 -0.0700 2.7611
C 2.2714 0.5481 1.4081
C 0.7518 0.4011 1.4040
S -0.0582 1.4505 0.1789
C -0.4404 0.1044 -2.9969
H 1.8134 1.4155 -3.5528
H 3.0435 -0.7754 -5.7189
H 0.4964 -2.7988 -4.4481
H -1.5455 -3.5787 -3.2902
H -2.8781 -1.9894 -1.9289
H -1.4998 -0.4087 0.4031
H -3.4476 0.4666 1.4031
H -3.0947 2.1177 0.9305
H -2.8558 1.6357 3.3649
H -1.4865 2.4321 2.6279
H -1.3895 -0.5858 2.9326
H -1.1447 0.4357 4.3302
H 0.6196 1.6981 3.0768
H 1.0563 -1.2730 3.5439
H 1.5190 0.0324 4.6262
H 3.4040 0.5822 3.2753
H 3.1991 -1.0266 2.6167
H 2.5298 1.6077 1.3719
H 2.7341 0.0662 0.5490
H 0.4930 -0.6330 1.1481
H -0.1712 1.1487 -2.9022

**OB(O)c1cccc(S[C@@H]2CCC[C@H]3CCC[C@H]3S2)c1, C15H21BO2S2**

Harmonic vibrations (cm^-1): 18, 29, 39, 49, 67, 98, 124, 143, 166, 193, 207, 245, 256, 277, 287, 298, 326, 340, 379, 393, 417, 421, 459, 479, 500, 507, 520, 534, 556, 590, 599, 663, 682, 693, 698, 716, 723, 795, 809, 817, 866, 868, 888, 901, 918, 936, 952, 954, 976, 997, 1000, 1009, 1014, 1028, 1032, 1039, 1062, 1090, 1100, 1115, 1125, 1146, 1150, 1158, 1191, 1192, 1199, 1208, 1228, 1252, 1275, 1288, 1289, 1308, 1311, 1325, 1339, 1339, 1350, 1354, 1358, 1383, 1386, 1390, 1396, 1404, 1448, 1484, 1488, 1495, 1498, 1501, 1510, 1511, 1606, 1636, 3003, 3022, 3025, 3028, 3038, 3040, 3043, 3059, 3062, 3078, 3088, 3093, 3096, 3103, 3109, 3149, 3182, 3198, 3213, 3859, 3892
Zero-point energy: 9.346 eV
Entropy at 298.15 K (vibrations below 60 cm^-1 counted as 60): 588.4 J/(mol K)
Rotational constants (GHz): 0.374, 0.215, 0.191

41
C15H21BO2S2
O -3.4353 2.6494 -2.4105
B -3.5046 1.8722 -1.2953
O -4.1916 2.3604 -0.2200
C -2.7950 0.4780 -1.3200
C -2.2721 -0.0225 -2.5197
C -1.6589 -1.2683 -2.5707
C -1.5345 -2.0349 -1.4161
C -2.0194 -1.5452 -0.2025
S -1.7962 -2.4826 1.2802
C -0.1589 -1.8433 1.8291
C -0.2630 -0.4135 2.3480
C 0.9818 0.1481 3.0354
C 2.2508 0.2418 2.1823
C 2.0079 0.6320 0.7329
C 3.3054 0.9501 -0.0199
C 2.9578 0.7060 -1.4834
C 2.1673 -0.5982 -1.4160
C 1.3044 -0.4521 -0.1482
S 1.1444 -2.0957 0.5931
C -2.6577 -0.3049 -0.1700
H -3.9146 3.4730 -2.2993
H -4.2438 1.7504 0.5152
H -2.3633 0.5727 -3.4181
H -1.2766 -1.6464 -3.5089
H -1.0532 -3.0014 -1.4394
H 0.0882 -2.5174 2.6514
H -0.5559 0.2409 1.5250
H -1.0912 -0.3954 3.0591
H 0.7163 1.1504 3.3808
H 1.1942 -0.4378 3.9329
H 2.9179 0.9802 2.6339
H 2.7841 -0.7088 2.1945
H 1.3700 1.5224 0.7093
H 4.0835 0.2464 0.2908
H 3.6671 1.9568 0.1868
H 3.8293 0.6379 -2.1324
H 2.3221 1.5129 -1.8557
H 2.8639 -1.4326 -1.2971
H 1.5569 -0.7984 -2.2948
H 0.3063 -0.1203 -0.4305
H -3.0337 0.0375 0.7878

**OB(O)c1cccc2c(OC3(C(F)(F)F)CCCCC3)cccc12, C17H18BF3O3**

Harmonic vibrations (cm^-1): 16, 30, 50, 62, 69, 89, 122, 146, 156, 170, 186, 196, 239, 260, 277, 280, 295, 303, 335, 366, 374, 408, 449, 465, 470, 475, 502, 523, 529, 540, 548, 560, 565, 590, 594, 606, 620, 654, 684, 726, 754, 764, 796, 797, 810, 826, 836, 847, 865, 893, 926, 934, 943, 947, 957, 983, 996, 1000, 1015, 1037, 1058, 1068, 1076, 1091, 1096, 1133, 1136, 1159, 1161, 1171, 1194, 1198, 1217, 1228, 1235, 1253, 1274, 1281, 1300, 1314, 1342, 1363, 1372, 1375, 1378, 1394, 1396, 1398, 1404, 1408, 1438, 1453, 1486, 1492, 1500, 1502, 1503, 1517, 1546, 1624, 1630, 1660, 3019, 3053, 3055, 3056, 3060, 3083, 3099, 3102, 3111, 3115, 3181, 3184, 3196, 3201, 3221, 3239, 3850, 3880
Zero-point energy: 9.050 eV
Entropy at 298.15 K (vibrations below 60 cm^-1 counted as 60): 614.9 J/(mol K)
Rotational constants (GHz): 0.504, 0.136, 0.119

42
C17H18BF3O3
O 0.1383 -5.9392 -0.1773
B -0.6936 -4.9846 -0.6758
O -1.9265 -5.3845 -1.1131
C -0.1521 -3.5169 -0.7890
C 1.1668 -3.3652 -1.1676
C 1.7164 -2.0976 -1.4468
C 0.9459 -0.9722 -1.3215
C -0.3972 -1.0650 -0.8828
C -1.1989 0.0970 -0.6959
O -0.6428 1.3237 -1.0010
C -0.0913 2.1586 0.0375
C -1.1754 3.2078 0.3341
F -2.2468 2.6718 0.9317
F -0.7346 4.1780 1.1480
F -1.5998 3.7991 -0.7820
C 1.1301 2.8275 -0.6001
C 2.0384 3.5754 0.3740
C 2.4228 2.6879 1.5517
C 1.1829 2.1519 2.2569
C 0.2937 1.3717 1.2884
C -2.5130 -0.0086 -0.3203
C -3.0585 -1.2760 -0.0369
C -2.3024 -2.4126 -0.1643
C -0.9591 -2.3461 -0.6195
H -0.2577 -6.8122 -0.2279
H -2.4257 -4.6794 -1.5259
H 1.7859 -4.2459 -1.2745
H 2.7433 -2.0181 -1.7752
H 1.3465 0.0006 -1.5624
H 0.7978 3.4701 -1.4151
H 1.7006 2.0149 -1.0517
H 2.9302 3.8948 -0.1664
H 1.5513 4.4786 0.7387
H 3.0196 1.8454 1.1887
H 3.0461 3.2417 2.2541
H 0.6293 2.9756 2.7072
H 1.4692 1.4829 3.0688
H 0.8490 0.4984 0.9411
H -0.6014 1.0019 1.7872
H -3.1158 0.8800 -0.2259
H -4.0836 -1.3441 0.2990
H -2.7281 -3.3671 0.1116

**OB(O)c1cccc2c1CCOC2, C9H11BO3**

Harmonic vibrations (cm^-1): 45, 83, 115, 161, 170, 264, 301, 325, 343, 407, 447, 474, 491, 516, 523, 541, 598, 636, 661, 681, 744, 797, 805, 853, 916, 929, 978, 989, 1016, 1024, 1036, 1039, 1092, 1105, 1162, 1169, 1215, 1221, 1244, 1252, 1272, 1306, 1336, 1363, 1384, 1391, 1415, 1422, 1467, 1485, 1497, 1507, 1513, 1632, 1638, 2967, 2985, 3057, 3095, 3103, 3113, 3152, 3164, 3198, 3847, 3891
Zero-point energy: 5.304 eV
Entropy at 298.15 K (vibrations below 60 cm^-1 counted as 60): 432.2 J/(mol K)
Rotational constants (GHz): 1.250, 0.655, 0.444

24
C9H11BO3
O 0.1888 3.6494 -0.7824
B 0.7138 2.4331 -0.4372
O 2.0598 2.2815 -0.5744
C -0.1754 1.2659 0.1191
C -1.3627 1.6074 0.7757
C -2.2045 0.6431 1.3170
C -1.8605 -0.6929 1.1984
C -0.6853 -1.0675 0.5498
C 0.1625 -0.0993 0.0064
C 1.4257 -0.5573 -0.6837
C 1.3616 -2.0322 -1.0242
O 0.9856 -2.7896 0.1117
C -0.3605 -2.5374 0.4361
H -0.7659 3.6779 -0.7270
H 2.4645 3.0844 -0.9112
H -1.6298 2.6506 0.8988
H -3.1091 0.9326 1.8328
H -2.5007 -1.4584 1.6203
H 1.5986 0.0233 -1.5892
H 2.2796 -0.3719 -0.0309
H 0.6449 -2.2099 -1.8363
H 2.3340 -2.4045 -1.3378
H -1.0152 -2.9951 -0.3185
H -0.5494 -3.0334 1.3867

**OB(O)c1cccc2cc(CC3CCCC3)ccc12, C16H19BO2**

Harmonic vibrations (cm^-1): 11, 25, 33, 51, 53, 89, 132, 141, 184, 195, 235, 281, 292, 321, 349, 410, 418, 454, 486, 508, 517, 534, 541, 565, 575, 611, 626, 665, 688, 702, 741, 764, 778, 812, 831, 832, 848, 865, 899, 902, 913, 935, 940, 969, 984, 988, 990, 995, 1006, 1029, 1041, 1056, 1083, 1096, 1127, 1145, 1165, 1182, 1191, 1211, 1223, 1233, 1248, 1264, 1268, 1287, 1299, 1314, 1328, 1342, 1344, 1348, 1367, 1376, 1394, 1406, 1407, 1425, 1467, 1487, 1488, 1499, 1501, 1503, 1524, 1548, 1623, 1635, 1675, 3003, 3020, 3022, 3030, 3050, 3064, 3068, 3088, 3093, 3103, 3116, 3151, 3158, 3167, 3174, 3199, 3227, 3846, 3886
Zero-point energy: 8.759 eV
Entropy at 298.15 K (vibrations below 60 cm^-1 counted as 60): 554.5 J/(mol K)
Rotational constants (GHz): 0.832, 0.167, 0.153

38
C16H19BO2
O -3.8909 4.4005 1.7267
B -3.0111 3.6354 1.0094
O -2.3244 4.2606 0.0129
C -2.8277 2.1029 1.2958
C -3.9301 1.4049 1.7547
C -3.8849 0.0236 2.0324
C -2.7140 -0.6649 1.8624
C -1.5499 -0.0043 1.4003
C -0.3363 -0.7156 1.2270
C 0.8013 -0.0985 0.7727
C 2.0762 -0.8569 0.5336
C 2.3502 -1.0887 -0.9494
C 3.6406 -1.8529 -1.2332
C 3.5097 -2.2383 -2.7077
C 1.9962 -2.4770 -2.9262
C 1.2988 -1.9473 -1.6562
C 0.7421 1.2868 0.4819
C -0.4132 2.0061 0.6407
C -1.6037 1.3846 1.1036
H -4.2904 3.9257 2.4556
H -2.5610 5.1900 -0.0354
H -4.8759 1.9187 1.8837
H -4.7746 -0.4850 2.3763
H -2.6613 -1.7247 2.0759
H -0.3206 -1.7739 1.4614
H 2.9144 -0.3089 0.9720
H 2.0267 -1.8263 1.0363
H 2.4061 -0.1172 -1.4543
H 4.5388 -1.2743 -1.0173
H 3.6629 -2.7496 -0.6065
H 3.8502 -1.4099 -3.3298
H 4.1125 -3.1059 -2.9701
H 1.6474 -1.9519 -3.8139
H 1.7774 -3.5327 -3.0779
H 1.0313 -2.7787 -0.9978
H 0.3819 -1.4008 -1.8699
H 1.6353 1.7862 0.1268
H -0.4301 3.0584 0.4036

**OB(O)c1cccc2cc(Cc3ccc[nH]3)ccc12, C15H14BNO2**

Harmonic vibrations (cm^-1): 18, 35, 39, 51, 88, 131, 146, 192, 221, 253, 290, 298, 327, 350, 409, 455, 486, 507, 511, 524, 538, 541, 565, 605, 628, 641, 646, 689, 702, 719, 722, 747, 784, 802, 814, 831, 857, 873, 898, 899, 918, 936, 959, 979, 988, 991, 999, 1027, 1040, 1046, 1084, 1111, 1139, 1160, 1180, 1187, 1192, 1233, 1251, 1254, 1286, 1294, 1331, 1348, 1377, 1404, 1407, 1426, 1444, 1468, 1471, 1489, 1504, 1510, 1547, 1616, 1624, 1635, 1675, 3031, 3082, 3154, 3157, 3175, 3175, 3200, 3230, 3243, 3257, 3277, 3666, 3848, 3888
Zero-point energy: 7.175 eV
Entropy at 298.15 K (vibrations below 60 cm^-1 counted as 60): 530.7 J/(mol K)
Rotational constants (GHz): 0.794, 0.188, 0.167

33
C15H14BNO2
O -3.0408 0.2159 2.8343
B -1.9311 0.2573 3.6221
O -2.1254 0.5326 4.9483
C -0.5031 -0.0395 3.0386
C 0.4170 -0.6357 3.8825
C 1.7192 -0.9716 3.4620
C 2.1093 -0.6979 2.1782
C 1.2137 -0.0854 1.2696
C 1.6151 0.1979 -0.0621
C 0.7614 0.7885 -0.9572
C 1.1702 1.0511 -2.3838
C 0.3859 0.2247 -3.3540
C -0.1380 0.5225 -4.5898
C -0.7571 -0.6571 -5.0913
C -0.5962 -1.6352 -4.1428
N 0.1043 -1.0916 -3.0980
C -0.5501 1.1151 -0.5308
C -0.9678 0.8577 0.7473
C -0.1019 0.2432 1.6936
H -3.8325 0.4007 3.3452
H -1.3089 0.6192 5.4400
H 0.1315 -0.8853 4.8979
H 2.4017 -1.4459 4.1529
H 3.1068 -0.9471 1.8398
H 2.6236 -0.0608 -0.3643
H 1.0133 2.1018 -2.6312
H 2.2397 0.8542 -2.4904
H -0.0742 1.4798 -5.0782
H -1.2645 -0.7727 -6.0327
H -0.9261 -2.6578 -4.1196
H 0.3110 -1.5531 -2.2311
H -1.2318 1.5672 -1.2402
H -1.9742 1.1074 1.0450